**Bonds broken and formed, calculated (isolated molecules, 298.15 K, bond dissociation enthalpies in kJ/mol, machine-learned potential, ±2 kJ/mol)**

COCC(CP(C)C)(OC)OC + hydrogen fluoride, F -> COC(F)(CP(C)C)OC + dimethyl ether, COC: ΔH 2 kJ/mol
  broken: C-C in COCC(CP(C)C)(OC)OC 342, F-H in hydrogen fluoride, F 570
  formed: C-F in COC(F)(CP(C)C)OC 508, C-H in dimethyl ether, COC 402

COCCC(OC)OC + hydrogen bromide, Br -> COCCC(Br)OC + methanol, CO: ΔH 0 kJ/mol
  broken: C-O in COCCC(OC)OC 372, Br-H in hydrogen bromide, Br 365
  formed: C-Br in COCCC(Br)OC 299, O-H in methanol, CO 438

isopropenylacetylene, C#CC(=C)C + chlorine, ClCl -> chloroacetylene, C#CCl + C=C(C)Cl: ΔH -44 kJ/mol
  broken: C-C in isopropenylacetylene, C#CC(=C)C 566, Cl-Cl in chlorine, ClCl 242
  formed: C-Cl in chloroacetylene, C#CCl 459, C-Cl in C=C(C)Cl 393

C#CC(C)=C[SiH3] + water, O -> hydroxyacetylene, C#CO + CC=C[SiH3]: ΔH 98 kJ/mol
  broken: C-C in C#CC(C)=C[SiH3] 558, O-H in water, O 496
  formed: C-O in hydroxyacetylene, C#CO 512, C-H in CC=C[SiH3] 444

C#CC=C(C)C(=O)O + hydrogen sulfide, S -> C#CC=C(C)S + formic acid, O=CO: ΔH 33 kJ/mol
  broken: C-C in C#CC=C(C)C(=O)O 434, S-H in hydrogen sulfide, S 380
  formed: C-S in C#CC=C(C)S 369, C-H in formic acid, O=CO 412